Geometry (calculated, isolated molecules, Å, at the energy minimum)

36
C14H21N
C 2.079 -2.391 -0.516
C 3.490 -1.892 -0.230
C 3.674 -0.504 -0.812
H 3.503 -0.539 -1.897
C 0.429 0.985 0.121
H 3.656 -1.837 0.847
C -3.370 1.226 0.523
H 4.687 -0.141 -0.642
C -1.868 2.813 -0.647
H -0.633 2.870 1.818
H -1.680 1.701 2.621
C -1.280 -0.675 0.031
C -0.322 -1.660 -0.200
H -2.318 -0.973 0.075
H -1.839 -3.164 -0.390
H 2.013 -2.725 -1.557
H -2.097 2.362 -1.613
C -0.921 0.662 0.201
H 1.866 -3.270 0.095
C -1.943 1.764 0.468
H -0.375 -3.506 -1.314
H 4.227 -2.578 -0.648
C -1.630 2.430 1.812
H 2.872 1.363 -0.391
H -0.380 -3.722 0.428
N 2.750 0.395 -0.144
H -0.877 3.259 -0.709
H -2.352 3.223 2.016
C -0.754 -3.089 -0.379
H -2.588 3.612 -0.460
H -3.661 0.763 -0.420
C 1.035 -1.329 -0.267
C 1.404 0.015 -0.113
H -3.490 0.492 1.320
H -4.059 2.049 0.719
H 0.753 2.012 0.249

Structure: Cc1cc(C(C)(C)C)cc2c1CCCN2

28
C11H14ClNO
H 3.289 -0.194 1.779
C 2.881 0.810 1.893
H -2.678 0.827 -0.679
Cl -4.474 -3.655 -0.975
H 1.292 -0.836 0.527
C -3.188 -2.499 -0.897
H -0.424 1.377 -0.711
C -3.490 -1.148 -0.806
C 0.874 0.173 0.563
H 3.713 1.504 2.002
N 0.861 0.175 -1.867
H 2.300 0.835 2.817
H 2.308 3.308 1.009
H -4.520 -0.826 -0.790
H 0.828 2.683 1.734
C 1.482 2.613 0.862
O 0.940 1.156 -2.564
C -0.843 -2.010 -0.854
H 0.924 2.947 -0.011
H 0.230 0.216 1.446
C 2.006 1.190 0.705
C -2.450 -0.228 -0.741
H 2.623 1.147 -0.198
H 0.182 -2.350 -0.887
C -0.014 0.367 -0.665
H -1.659 -3.995 -1.012
C -1.871 -2.940 -0.928
C -1.121 -0.646 -0.752

Structure: CC(C)C[C@@H](N=O)c1ccc(Cl)cc1